Computed positions (Å) and forces (eV/Å, ±0.009), a distorted molecule. Atoms in the order of the SMILES, hydrogens last

C=C/C=C(\C(=O)S)C1CC1

Energy above the relaxed shape: 2.405 eV

20
positions, forces
C -3.404 -0.174 -0.807 0.545 -0.204 -0.261
C -2.369 0.340 -0.125 -3.416 2.100 2.544
C -1.033 0.235 -0.252 -1.846 -7.732 -9.419
C 0.146 0.461 0.059 5.373 3.022 3.594
C 0.142 1.437 1.185 1.176 0.682 0.791
O -0.783 2.149 1.493 -0.003 -0.102 -0.064
S 1.690 1.488 2.097 0.006 0.089 0.148
C 1.478 -0.008 -0.408 -0.331 -0.248 -0.299
C 1.656 -1.330 -1.094 0.019 -0.028 0.026
C 2.170 -1.148 0.304 -0.079 -0.020 -0.013
H -4.423 0.051 -0.532 0.078 0.052 0.084
H -3.247 -0.824 -1.658 0.091 -0.018 -0.032
H -2.537 1.000 0.711 -1.133 0.215 0.290
H -0.906 -0.664 -1.332 -0.349 2.053 2.513
H 1.233 2.450 2.907 0.038 0.003 0.045
H 2.139 0.782 -0.742 -0.103 0.043 0.033
H 2.373 -1.375 -1.899 -0.004 0.013 -0.004
H 0.790 -1.962 -1.222 -0.060 0.047 -0.001
H 3.234 -1.071 0.463 -0.001 0.041 0.016
H 1.619 -1.630 1.097 0.000 -0.010 0.011